Isomers (calculated, gas phase, 298.15 K, from a machine-learned potential, ±1.1 kJ/mol)

**C6H9NOS**

| isomer | relative enthalpy (kJ/mol) |
| --- | --- |
| CC#CN1C[C@@H]1[S@](C)=O | 1.4 |
| CC#CN1C[C@@H]1[S@@](C)=O | 0.0 |

**C10H13NO2**

| isomer | relative enthalpy (kJ/mol) |
| --- | --- |
| C=C[C@@H](C#N)OC/C=C/CC(C)=O | 3.5 |
| C=C[C@@H](C#N)OC/C=C\CC(C)=O | 0.0 |

**C16H31N2O2P**

| isomer | relative enthalpy (kJ/mol) |
| --- | --- |
| CC(=O)N[C@@H]1CCCC[C@@H](CO[C@H]2CC[C@@H](P(C)C)C2)N1 | 7.2 |
| CC(=O)N[C@@H]1CCCC[C@@H](CO[C@@H]2CC[C@@H](P(C)C)C2)N1 | 6.9 |
| CC(=O)N[C@@H]1CCCC[C@H](CO[C@@H]2CC[C@H](P(C)C)C2)N1 | 5.0 |
| CC(=O)N[C@@H]1CCCC[C@H](CO[C@@H]2CC[C@@H](P(C)C)C2)N1 | 0.0 |

**C4H5N3O**

| isomer | relative enthalpy (kJ/mol) |
| --- | --- |
| O[C@@H]1Cc2nn[nH]c21 | 209.6 |
| ONc1ccnnc1 | 177.0 |
| CC(=O)c1c[nH]nn1 | 0.0 |